## Electron affinities of radicals (computed, isolated molecules, 298.15 K, from a machine-learned potential, ±2 kJ/mol)

radical: anion; electron affinity (kJ/mol)
[CH2]C(=O)NC1CCCC1C#N: [CH2-]C(=O)NC1CCCC1C#N; 185
CC(=O)[N]C1CCCC1C#N: CC(=O)[N-]C1CCCC1C#N; 310
CC(=O)NC1CCC[C]1C#N: CC(=O)NC1CCC[C-]1C#N; 170